Conformers (calculated, gas phase, atoms numbered as in the SMILES, hydrogens last, ±0.1 kcal/mol):

COC[C@H](O)[C@H](O)CC=O:

| conformer | shape | energy above the lowest (kcal/mol) |
| --- | --- | --- |
| 1 | C1-O2-C3-C4 -178°; O2-C3-C4-O5 55°; C3-C4-O5-H17 -39°; C3-C4-C6-O7 -60°; C4-C6-O7-H19 175°; hydrogen bond O5-H···O2 2.16 Å; hydrogen bond O7-H···O10 2.13 Å | 0.00 |
| 2 | C1-O2-C3-C4 177°; O2-C3-C4-O5 -56°; C3-C4-O5-H17 43°; C3-C4-C6-O7 -61°; C4-C6-O7-H19 -70°; hydrogen bond O5-H···O2 2.19 Å; hydrogen bond O7-H···O10 2.06 Å | 0.67 |
| 3 | C1-O2-C3-C4 176°; O2-C3-C4-O5 -166°; C3-C4-O5-H17 -83°; C3-C4-C6-O7 63°; C4-C6-O7-H19 169°; hydrogen bond O5-H···O7 2.17 Å; hydrogen bond O7-H···O10 2.12 Å | 1.37 |
| 4 | C1-O2-C3-C4 180°; O2-C3-C4-O5 -178°; C3-C4-O5-H17 -88°; C3-C4-C6-O7 -74°; C4-C6-O7-H19 48°; hydrogen bond O5-H···O10 2.00 Å; hydrogen bond O7-H···O2 1.93 Å | 1.62 |
| 5 | C1-O2-C3-C4 -84°; O2-C3-C4-O5 -54°; C3-C4-O5-H17 37°; C3-C4-C6-O7 -66°; C4-C6-O7-H19 -71°; hydrogen bond O5-H···O2 2.21 Å; hydrogen bond O7-H···O10 2.07 Å | 1.65 |

COC[C@H](O)[C@@H](O)CC=O:

| conformer | shape | energy above the lowest (kcal/mol) |
| --- | --- | --- |
| 1 | C1-O2-C3-C4 176°; O2-C3-C4-O5 -54°; C3-C4-O5-H17 41°; C3-C4-C6-O7 66°; C4-C6-O7-H19 44°; hydrogen bond O5-H···O2 2.15 Å; hydrogen bond O7-H···O5 2.17 Å | 0.00 |
| 2 | C1-O2-C3-C4 179°; O2-C3-C4-O5 51°; C3-C4-O5-H17 -34°; C3-C4-C6-O7 -70°; C4-C6-O7-H19 88°; hydrogen bond O5-H···O2 2.13 Å; hydrogen bond O7-H···O10 1.95 Å | 0.32 |
| 3 | C1-O2-C3-C4 173°; O2-C3-C4-O5 -59°; C3-C4-O5-H17 42°; C3-C4-C6-O7 49°; C4-C6-O7-H19 -176°; hydrogen bond O5-H···O2 2.23 Å; hydrogen bond O7-H···O10 2.10 Å | 0.53 |
| 4 | C1-O2-C3-C4 -177°; O2-C3-C4-O5 72°; C3-C4-O5-H17 -84°; C3-C4-C6-O7 75°; C4-C6-O7-H19 -58°; hydrogen bond O5-H···O7 2.21 Å; hydrogen bond O7-H···O2 1.94 Å | 0.75 |
| 5 | C1-O2-C3-C4 179°; O2-C3-C4-O5 -53°; C3-C4-O5-H17 46°; C3-C4-C6-O7 -180°; C4-C6-O7-H19 -46°; hydrogen bond O5-H···O2 2.18 Å; hydrogen bond O7-H···O5 2.22 Å | 1.11 |

COC[C@H](O)[C@H](O)CCCO:

| conformer | shape | energy above the lowest (kcal/mol) |
| --- | --- | --- |
| 1 | C1-O2-C3-C4 175°; O2-C3-C4-O5 -53°; C3-C4-O5-H18 41°; C3-C4-C6-O7 65°; C4-C6-O7-H20 47°; hydrogen bond O5-H···O2 2.15 Å; hydrogen bond O7-H···O5 2.20 Å | 0.00 |
| 2 | C1-O2-C3-C4 176°; O2-C3-C4-O5 -62°; C3-C4-O5-H18 53°; C3-C4-C6-O7 -177°; C4-C6-O7-H20 -40°; hydrogen bond O7-H···O5 2.17 Å; hydrogen bond O11-H···O7 2.06 Å | 1.13 |
| 3 | C1-O2-C3-C4 -173°; O2-C3-C4-O5 73°; C3-C4-O5-H18 -90°; C3-C4-C6-O7 74°; C4-C6-O7-H20 -59°; hydrogen bond O5-H···O7 2.14 Å; hydrogen bond O7-H···O2 1.98 Å | 1.44 |
| 4 | C1-O2-C3-C4 -81°; O2-C3-C4-O5 -53°; C3-C4-O5-H18 38°; C3-C4-C6-O7 -62°; C4-C6-O7-H20 173°; hydrogen bond O5-H···O2 2.20 Å; hydrogen bond O11-H···O7 1.88 Å | 1.46 |
| 5 | C1-O2-C3-C4 178°; O2-C3-C4-O5 -53°; C3-C4-O5-H18 42°; C3-C4-C6-O7 -56°; C4-C6-O7-H20 -173°; hydrogen bond O5-H···O2 2.13 Å; hydrogen bond O11-H···O5 1.97 Å | 1.64 |

COC[C@H](O)[C@H](O)CP(C)C:

| conformer | shape | energy above the lowest (kcal/mol) |
| --- | --- | --- |
| 1 | C1-O2-C3-C4 177°; O2-C3-C4-O5 175°; C3-C4-O5-H18 -171°; C3-C4-C6-O7 176°; C4-C6-O7-H20 -166°; hydrogen bond O5-H···O7 2.19 Å | 0.00 |
| 2 | C1-O2-C3-C4 -177°; O2-C3-C4-O5 53°; C3-C4-O5-H18 -39°; C3-C4-C6-O7 -62°; C4-C6-O7-H20 -79°; hydrogen bond O5-H···O2 2.14 Å | 0.07 |
| 3 | C1-O2-C3-C4 175°; O2-C3-C4-O5 -52°; C3-C4-O5-H18 39°; C3-C4-C6-O7 64°; C4-C6-O7-H20 46°; hydrogen bond O5-H···O2 2.10 Å; hydrogen bond O7-H···O5 2.18 Å | 0.28 |
| 4 | C1-O2-C3-C4 -81°; O2-C3-C4-O5 -50°; C3-C4-O5-H18 33°; C3-C4-C6-O7 -59°; C4-C6-O7-H20 -168°; hydrogen bond O5-H···O2 2.15 Å | 0.49 |
| 5 | C1-O2-C3-C4 174°; O2-C3-C4-O5 -53°; C3-C4-O5-H18 41°; C3-C4-C6-O7 63°; C4-C6-O7-H20 47°; hydrogen bond O5-H···O2 2.14 Å; hydrogen bond O7-H···O5 2.20 Å | 0.75 |

COC[C@H](O)[C@@H](O)CP(C)C:

| conformer | shape | energy above the lowest (kcal/mol) |
| --- | --- | --- |
| 1 | C1-O2-C3-C4 -177°; O2-C3-C4-O5 72°; C3-C4-O5-H18 -88°; C3-C4-C6-O7 76°; C4-C6-O7-H20 -59°; hydrogen bond O5-H···O7 2.16 Å; hydrogen bond O7-H···O2 1.95 Å | 0.00 |
| 2 | C1-O2-C3-C4 -174°; O2-C3-C4-O5 61°; C3-C4-O5-H18 -46°; C3-C4-C6-O7 -180°; C4-C6-O7-H20 -45°; hydrogen bond O5-H···O2 2.30 Å; hydrogen bond O7-H···O5 2.21 Å | 0.70 |
| 3 | C1-O2-C3-C4 -175°; O2-C3-C4-O5 58°; C3-C4-O5-H18 -43°; C3-C4-C6-O7 175°; C4-C6-O7-H20 -44°; hydrogen bond O5-H···O2 2.23 Å; hydrogen bond O7-H···O5 2.16 Å | 0.75 |
| 4 | C1-O2-C3-C4 84°; O2-C3-C4-O5 -173°; C3-C4-O5-H18 -80°; C3-C4-C6-O7 70°; C4-C6-O7-H20 164°; hydrogen bond O5-H···O7 2.14 Å | 2.17 |
| 5 | C1-O2-C3-C4 -174°; O2-C3-C4-O5 57°; C3-C4-O5-H18 -42°; C3-C4-C6-O7 171°; C4-C6-O7-H20 -39°; hydrogen bond O5-H···O2 2.20 Å; hydrogen bond O7-H···O5 2.10 Å | 2.40 |

COC[C@H](O)[C@H](O)Cc1cccs1:

| conformer | shape | energy above the lowest (kcal/mol) |
| --- | --- | --- |
| 1 | C1-O2-C3-C4 176°; O2-C3-C4-O5 -56°; C3-C4-O5-H20 43°; C3-C4-C6-O7 -60°; C4-C6-O7-H22 -73°; hydrogen bond O5-H···O2 2.19 Å | 0.00 |
| 2 | C1-O2-C3-C4 -177°; O2-C3-C4-O5 55°; C3-C4-O5-H20 -40°; C3-C4-C6-O7 -58°; C4-C6-O7-H22 -171°; hydrogen bond O5-H···O2 2.18 Å | 0.05 |
| 3 | C1-O2-C3-C4 -179°; O2-C3-C4-O5 53°; C3-C4-O5-H20 -38°; C3-C4-C6-O7 -62°; C4-C6-O7-H22 -75°; hydrogen bond O5-H···O2 2.14 Å | 0.25 |
| 4 | C1-O2-C3-C4 172°; O2-C3-C4-O5 71°; C3-C4-O5-H20 -84°; C3-C4-C6-O7 69°; C4-C6-O7-H22 -52°; hydrogen bond O5-H···O7 2.26 Å; hydrogen bond O7-H···O2 1.92 Å | 0.57 |
| 5 | C1-O2-C3-C4 -83°; O2-C3-C4-O5 -51°; C3-C4-O5-H20 34°; C3-C4-C6-O7 -60°; C4-C6-O7-H22 -171°; hydrogen bond O5-H···O2 2.16 Å | 0.85 |